# Calculated reaction thermochemistry (isolated molecules, 298.15 K, from a machine-learned potential, ±0.8 kcal/mol)

reaction: ΔH (kcal/mol); Gibbs energy of reaction (kcal/mol)
- C#Cc1cc(Br)ccc1C1CC1 + ClCl (chlorine) -> C#Cc1cc(Br)c(Cl)cc1C1CC1 + Cl (hydrogen chloride): -27.4; -26.7
- C#Cc1cc(Br)ccc1C1CC1 + ClCl (chlorine) -> C#Cc1cc(Br)ccc1C1(Cl)CC1 + Cl (hydrogen chloride): -28.3; -27.4